Effects of one substituent (computed, gas phase, 298.15 K, machine-learned potential, ±2 kJ/mol)

Bond dissociation enthalpy:

substituent: molecule, product, bond dissociation enthalpy (kJ/mol)
bromo: CC(C#N)CBr, C[CH]CBr + [C]#N, 477.6
nitro: CC(C#N)C[N+](=O)[O-], C[CH]C[N+](=O)[O-] + [C]#N, 486.2
cyano: CC(C#N)CC#N, C[CH]CC#N + [C]#N, 493.6
acetoxy: CC(=O)OCC(C)C#N, C[CH]COC(C)=O + [C]#N, 498.2
methoxycarbonyl: COC(=O)CC(C)C#N, C[CH]CC(=O)OC + [C]#N, 499.0
4-fluorophenyl: CC(C#N)Cc1ccc(F)cc1, C[CH]Cc1ccc(F)cc1 + [C]#N, 501.2
chloromethyl: CC(C#N)CCCl, C[CH]CCCl + [C]#N, 501.8
ethyl: CCCC(C)C#N, C[CH]CCC + [C]#N, 502.4
allyl: C=CCCC(C)C#N, C=CCC[CH]C + [C]#N, 504.0
carboxymethyl: CC(C#N)CCC(=O)O, C[CH]CCC(=O)O + [C]#N, 504.2
benzyl: CC(C#N)CCc1ccccc1, C[CH]CCc1ccccc1 + [C]#N, 506.3
2-oxopropyl: CC(=O)CCC(C)C#N, C[CH]CCC(C)=O + [C]#N, 507.7

methylsulfinyl: CS(=O)NC(=S)NBr, CS(=O)N[C]=S + [NH]Br, 326.4
chloromethyl: S=C(NBr)NCCl, S=[C]NCCl + [NH]Br, 332.0
cyclopropyl: S=C(NBr)NC1CC1, S=[C]NC1CC1 + [NH]Br, 335.0
ethyl: CCNC(=S)NBr, CCN[C]=S + [NH]Br, 336.0
H: NC(=S)NBr, N[C]=S + [NH]Br, 337.4
2-oxopropyl: CC(=O)CNC(=S)NBr, CC(=O)CN[C]=S + [NH]Br, 338.3

Proton affinity:

substituent: molecule, product, proton affinity (kJ/mol)
nitro: O=C(CF)Nc1cccc([N+](=O)[O-])c1, O=[N+]([O-])c1cccc(NC(=[OH+])CF)c1, 822.4
trifluoromethyl: O=C(CF)Nc1cccc(C(F)(F)F)c1, [OH+]=C(CF)Nc1cccc(C(F)(F)F)c1, 832.5
bromo: O=C(CF)Nc1cccc(Br)c1, [OH+]=C(CF)Nc1cccc(Br)c1, 841.7
methoxycarbonyl: COC(=O)c1cccc(NC(=O)CF)c1, COC(=O)c1cccc(NC(=[OH+])CF)c1, 851.3
H: O=C(CF)Nc1ccccc1, [OH+]=C(CF)Nc1ccccc1, 868.2
hydroxy: O=C(CF)Nc1cccc(O)c1, Oc1cccc(NC(=[OH+])CF)c1, 868.8
methylthio: CSc1cccc(NC(=O)CF)c1, CSc1cccc(NC(=[OH+])CF)c1, 872.5
methyl: Cc1cccc(NC(=O)CF)c1, Cc1cccc(NC(=[OH+])CF)c1, 875.5
methoxy: COc1cccc(NC(=O)CF)c1, COc1cccc(NC(=[OH+])CF)c1, 876.1
ethyl: CCc1cccc(NC(=O)CF)c1, CCc1cccc(NC(=[OH+])CF)c1, 876.3
cyclopropyl: O=C(CF)Nc1cccc(C2CC2)c1, [OH+]=C(CF)Nc1cccc(C2CC2)c1, 879.4
acetamido: CC(=O)Nc1cccc(NC(=O)CF)c1, CC(=O)Nc1cccc(NC(=[OH+])CF)c1, 904.8